Calculated geometry (gas phase, Å, at the energy minimum)

24
C8H13NO2
H -0.2277 -1.5379 1.3789
O 0.2083 -2.2292 -1.8425
H 1.3488 -1.5390 0.5957
H 2.2931 1.1465 1.7307
C 0.4850 0.4428 0.8117
C 1.8279 1.1604 0.7451
H 2.5051 0.6693 0.0467
H 0.0886 1.2284 2.7836
C -0.1945 0.4083 -0.5481
C 0.2885 0.9773 -1.6564
C 0.7135 -0.9942 1.2921
H 1.7115 2.2015 0.4432
C -1.8564 -1.2940 -1.3781
H -2.8565 -1.6813 -1.4783
N -0.9175 -1.9936 -2.2486
H -1.3587 0.6530 1.9698
C -0.4131 1.1735 1.8171
H 1.1910 -0.9832 2.2726
H 1.2308 1.5025 -1.6645
H -2.3107 0.1498 -0.0082
C -1.5115 -0.2605 -0.6148
O -1.3592 -2.3183 -3.3445
H -0.6263 2.1896 1.4842
H -0.2599 0.9283 -2.5871
SMILES: C=C(/C=C\[N+](=O)[O-])C(C)(C)C

22
C8H11NO2
H 0.5331 -1.4543 -1.2751
H -0.1022 -0.3275 1.4881
C 0.6147 -1.5019 -0.1893
C -0.4279 -0.5546 0.4690
H 1.8737 0.8633 0.6865
C -2.0236 0.9449 -0.7303
H -0.0578 2.6600 -0.9045
H -2.2496 1.8764 -1.2303
H -2.0589 -1.8461 1.3646
O 2.0307 3.7666 -0.6666
H 0.1855 -2.9752 1.3664
H 1.6593 -1.4022 0.0964
H -0.2907 -3.5758 -0.2325
C -0.1873 -2.6877 0.3849
N 2.3822 2.7708 -0.0508
O 3.4920 2.6061 0.4438
C -0.8003 0.7157 -0.2277
H -2.8174 0.2180 -0.6457
C 1.4443 1.6776 0.1298
H -2.0030 -1.7850 -0.4095
C -1.4060 -1.7475 0.5008
C 0.2089 1.7585 -0.3678
SMILES: C=C(/C=C/[N+](=O)[O-])C1CCC1